Calculated conformers of CS[C@H]1CC[C@@H](SCC2CCC2)[C@H]2CCCC[C@H]2O1 (gas phase, atoms numbered as in the SMILES, hydrogens last, ±0.1 kcal/mol)

conformer: shape | relative energy (kcal/mol)
1: C1-S2-C3-C4 -180°; C5-C6-S7-C8 -178°; C6-S7-C8-C9 178°; S7-C8-C9-C10 68°; C6 on C13 equatorial; O19 on C18 axial | 0.00
2: C1-S2-C3-C4 -179°; C5-C6-S7-C8 41°; C6-S7-C8-C9 174°; S7-C8-C9-C10 67°; C6 on C13 equatorial; O19 on C18 axial | 1.12
3: C1-S2-C3-C4 -58°; C5-C6-S7-C8 -178°; C6-S7-C8-C9 168°; S7-C8-C9-C10 -174°; C6 on C13 equatorial; O19 on C18 axial | 1.63
4: C1-S2-C3-C4 -59°; C5-C6-S7-C8 -163°; C6-S7-C8-C9 -131°; S7-C8-C9-C10 71°; C6 on C13 equatorial; O19 on C18 axial | 2.55
5: C1-S2-C3-C4 174°; C5-C6-S7-C8 -58°; C6-S7-C8-C9 -170°; S7-C8-C9-C10 -171°; C6 on C13 equatorial; O19 on C18 axial | 3.54